Geometry and vibrations of O=C(O)CCSC[N+](=O)[O-], C4H7NO4S (calculated, isolated molecules, Å, at the energy minimum):

17
C4H7NO4S
H -0.3317 2.6759 0.4057
O -0.7745 0.0068 1.7281
H 0.9117 -2.6706 -0.3258
C 0.2725 -1.8316 -0.5761
H -0.4493 -1.6064 0.2019
O 0.2292 1.6824 2.8176
H -0.1071 1.1682 3.5627
H 0.3075 1.5799 -1.6709
O -0.1065 -3.2088 -2.4175
C 0.2811 1.7726 0.4648
O -1.4622 -1.5443 -2.0925
H 1.3092 2.1056 0.6028
C 0.1253 0.9518 -0.8018
S 1.3147 -0.4180 -0.9065
C -0.1480 1.0353 1.7020
H -0.8745 0.5363 -0.8974
N -0.4975 -2.2352 -1.7972

Harmonic vibrations (cm^-1): 28, 43, 50, 90, 126, 187, 213, 292, 316, 469, 495, 521, 603, 617, 658, 690, 730, 795, 818, 913, 922, 949, 987, 1067, 1161, 1201, 1220, 1254, 1294, 1325, 1329, 1402, 1438, 1452, 1462, 1474, 1612, 1812, 3048, 3087, 3106, 3113, 3148, 3199, 3769
Zero-point energy: 3.378 eV
Entropy at 298.15 K (vibrations below 60 cm^-1 counted as 60): 434.5 J/(mol K)
Rotational constants (GHz): 2.421, 0.582, 0.549